**Geometry, calculated (isolated molecules, Å, at the energy minimum)**

34
C12H13N5O2S2
H -2.0132 1.0390 -1.6988
H -1.0355 -1.8017 0.5234
H -2.6372 -0.5002 -1.0751
C -1.8833 0.2778 -0.9365
C 2.1436 1.6853 4.7381
C -0.4709 -0.3242 -0.8937
C 1.1637 1.4432 3.8062
O -0.6032 -0.3404 -3.5812
C -0.5589 -0.2583 -5.0084
C -1.0924 0.7497 2.5314
S -0.2932 0.5107 4.0609
C 1.0616 -1.5160 0.4409
N -2.0552 1.7103 2.3617
N 3.0787 2.7671 3.0369
S 1.6457 2.1830 2.3573
C -1.8931 0.8063 0.4786
N 3.1890 2.4220 4.2696
H 0.6917 -3.2220 -0.8794
N -2.5569 1.7607 1.1138
H -0.9103 -1.1857 -5.4525
H 0.4551 -0.0638 -5.3466
C -0.9628 0.1411 1.3068
H 1.8035 -0.7171 0.4682
C 0.1498 -1.3401 -3.0731
O 0.8268 -2.0885 -3.7419
C 1.0201 -2.1859 -0.9532
C -0.3441 -0.9492 0.4997
H 0.2247 0.5259 -0.9338
N 0.0229 -1.4044 -1.7226
H 1.9792 -2.1735 -1.4660
H 2.1468 1.3534 5.7633
H 1.2920 -2.2348 1.2233
H -1.2142 0.5646 -5.2715
H -2.3707 2.3659 3.0540

Structure: COC(=O)N1CC[C@H]2c3c(n[nH]c3Sc3cnns3)C[C@@H]21

24
C6H12BNO4
C -1.3484 0.7545 -0.5894
H 3.0259 2.0294 1.6693
C 1.0866 0.4427 -0.5875
H -1.4504 -3.1017 1.8794
H -1.8347 0.4037 -1.5025
O 2.2250 -0.2270 1.6280
O -1.6600 -1.7455 0.3203
H 1.6122 -0.2891 -1.2081
H 1.7914 -1.0622 1.3805
H 0.5635 1.4047 -2.4562
H -1.3594 -3.7999 0.2545
H 1.4458 2.4590 -1.3421
C -1.8503 -3.0519 0.8704
H -2.9234 -3.2057 0.8770
B 1.9734 0.7304 0.7074
C -0.6480 2.0886 -0.8106
H -0.4887 2.5859 0.1468
O 0.5611 -2.1046 0.5500
H -1.2204 2.7534 -1.4533
O 2.4991 1.9794 0.8682
C -0.3696 -1.3710 0.2316
C 0.6956 1.6762 -1.4078
H -2.0891 0.7755 0.2057
N -0.2372 -0.1249 -0.2315

Structure: COC(=O)N1CCC[C@H]1B(O)O

20
C6H10FNO2
C 0.7200 -0.0393 -1.5285
F -1.5626 -1.4832 0.1833
H 1.8172 -0.5247 3.2854
H -1.7536 1.2168 -1.6689
H 1.1204 0.9381 -1.8012
N 0.1747 0.0091 -0.1720
C -1.2357 -0.1573 -0.1225
H -2.6282 -0.3217 -1.7677
H -0.4547 -0.0071 -3.3709
O 2.1961 0.2830 0.8236
H 1.5277 -0.7642 -1.5911
H -0.5867 -1.4981 -2.4347
C -1.6692 0.1365 -1.5443
O 0.3009 0.1739 2.0545
C 1.1205 0.3062 3.2187
H 0.4330 0.2959 4.0566
C 0.9955 0.1633 0.9023
C -0.5020 -0.4151 -2.3648
H 1.6779 1.2384 3.1894
H -1.6912 0.4494 0.6529

Structure: COC(=O)N1CCC[C@H]1F

53
C17H29NO4S2
H 4.9677 1.0973 0.6880
H 1.2344 -2.1135 0.4413
H 1.5201 -0.0871 1.4946
H -0.1894 -1.3933 -2.0428
H -0.1847 5.9328 1.9095
C 3.9385 1.0187 1.0303
H 1.9694 -3.3490 -1.1835
H 3.4705 1.9992 1.0386
O -0.2666 3.3856 2.3327
H -1.2193 0.3627 -1.8415
C -0.0359 -4.0598 -1.6213
N -1.3886 2.4848 0.5590
C 0.6975 1.2533 0.0446
C -2.0215 2.7335 -0.7341
O -1.5890 4.6748 1.0397
C 1.1190 -3.0809 -1.8144
C 0.1429 -4.5620 0.8992
H 0.5750 -5.5364 0.6652
H 3.8975 0.5488 2.0084
C -1.5072 0.0348 0.2878
C -0.7358 -4.1084 -0.2595
H -1.2553 2.9198 -1.4961
S 3.1312 -0.0190 -0.1522
H -1.5784 5.5396 2.9279
H -2.6352 -0.5911 -1.4444
H -1.7871 6.6159 1.5189
H 0.5981 1.3309 -1.0386
H -2.3819 -0.0074 0.9462
C -1.2568 5.7563 1.9130
H -3.2658 1.7233 -2.1432
C 0.7029 -1.3066 -0.0581
C 0.7645 -1.6142 -1.5646
O 3.2177 0.6322 -1.4300
H -0.4842 1.1459 1.8138
H -0.5760 -1.3161 1.6346
C -2.8651 1.5406 -1.1458
S -1.7856 -2.6582 0.0835
C -2.0386 0.2622 -1.1275
H -2.6259 3.6290 -0.6479
H 0.3343 -5.0697 -1.8249
C -1.0151 3.5035 1.3830
H -0.4464 -4.6552 1.8094
H -3.7118 1.4434 -0.4620
C 1.4269 -0.0289 0.4039
C -0.6643 1.2301 0.7421
H 1.4614 -3.1900 -2.8453
H 0.9678 -3.8823 1.0967
H -1.5310 -4.8531 -0.3617
O 3.6508 -1.3496 0.0053
C -0.7068 -1.2632 0.5495
H 1.5134 -0.9859 -2.0460
H -0.8003 -3.8473 -2.3718
H 1.2483 2.1291 0.3905

Structure: COC(=O)N1CCC[C@H]2[C@H]3S[C@H](C)CCC[C@H]3[C@@H](S(C)(=O)=O)C[C@H]21

53
C17H29NO4S2
O -3.5381 -0.5972 -3.7789
C 0.1473 1.2124 0.6353
H 0.8036 0.4989 4.4284
H 1.0819 -1.9340 1.5644
C -2.1557 -0.0045 0.9804
C 2.8622 -1.9781 -2.4619
H -2.9720 -1.9044 -0.8897
N -2.3609 -0.1488 -1.8712
H -0.0435 -0.8096 2.2959
C 1.1626 0.0634 0.7090
H 1.5025 4.0801 3.4992
H 0.7744 3.0671 4.7486
H -1.7193 -0.9880 1.1618
H 2.5355 0.7673 4.5246
H -4.1704 -0.7853 0.9087
C -3.5010 -0.1871 0.2900
H 2.1441 0.5210 0.8389
H 1.9773 -2.1976 -3.0526
C -3.3211 -0.8775 -1.0489
H -4.2490 -0.9285 -1.6090
H -0.7724 0.8274 -5.7030
H -2.2753 0.4755 1.9505
O -1.4921 0.3447 -3.8892
C -0.1460 -1.0366 -1.1995
H -0.5995 0.9102 -1.9477
C 1.5897 3.1326 4.0266
C -1.0672 0.1837 -1.2855
H 1.6153 0.1718 -1.3779
H -0.0620 -1.4813 -2.1927
H 2.5290 3.1192 4.5789
C -2.5486 -0.1771 -3.2198
O 1.8096 -3.1411 -0.4007
C 1.7045 0.6380 3.8245
S 2.4302 -1.8933 -0.7487
H -2.5396 1.0235 -5.5490
S -0.0742 2.0827 2.2189
H -3.9741 0.7854 0.1353
H 1.9844 -1.4679 3.6958
C -1.6852 0.3985 -5.3045
H 3.5726 -2.7984 -2.5362
H -1.8493 -0.5980 -5.7053
H 2.3273 2.0735 2.3145
H 2.9702 -0.5750 2.5611
C 0.9640 -0.9020 1.8931
O 3.5902 -1.4473 -0.0279
H 0.5571 1.9441 -0.0687
C 1.9731 -0.6219 3.0060
H 3.3275 -1.0448 -2.7649
C 1.2109 -0.5794 -0.6894
H -1.7722 1.7888 -0.0816
C 1.5398 1.9533 3.0608
H -0.5506 -1.8003 -0.5350
C -1.2475 0.8420 0.0882

Structure: COC(=O)N1CCC[C@H]2[C@H]3S[C@@H](C)CCC[C@H]3[C@@H](S(C)(=O)=O)C[C@H]21

31
C10H17NO3
O -0.6258 2.2547 -1.4982
O -2.3557 -1.3123 0.1715
H 2.7542 -0.3727 2.1102
H 0.0509 3.9396 -2.5054
H -1.2732 -0.2792 1.5921
O 0.8141 3.3007 -0.1141
H 0.1056 -3.5294 -0.3749
C 0.2756 2.2815 -0.4912
C -0.3105 -0.1133 -0.3507
H -0.6537 0.0346 -1.3711
C -0.8656 3.5347 -2.0852
C 1.3196 -1.5354 0.9797
C 2.1896 -0.3031 1.1799
C -0.4286 -2.5913 -0.5424
H 1.9394 1.8503 1.2504
H -1.5988 3.3602 -2.8645
C -1.6527 -2.5291 0.3545
H -0.7701 -2.5869 -1.5794
C 0.5108 -1.4065 -0.3084
H -2.1629 0.6846 0.3993
H -1.3733 -2.6337 1.4101
H 0.6583 -1.6554 1.8418
H 1.9319 -2.4374 0.9260
H 0.7033 0.9398 2.1095
H 1.2274 -1.3576 -1.1335
H 2.9089 -0.2236 0.3616
H -1.2520 4.2280 -1.3431
N 0.5062 1.0393 0.0167
H -2.3541 -3.3241 0.1110
C -1.5533 -0.2070 0.5339
C 1.3344 0.9503 1.2139

Structure: COC(=O)N1CCC[C@H]2CCOC[C@H]21